**Conformers (calculated, isolated molecules, atoms numbered as in the SMILES, hydrogens last, machine-learned potential, ±0.4 kJ/mol)**

O=C(O)C[C@@H](NCl)C(=O)O:

| conformer | shape | energy above the lowest (kJ/mol) |
| --- | --- | --- |
| 1 | O1-C2-O3-H11 0°; O1-C2-C4-C5 -3°; C2-C4-C5-N6 60°; C4-C5-N6-Cl7 51°; C4-C5-C8-O9 27°; hydrogen bond N6-H···O1 2.22 Å | 0.0 |
| 2 | O1-C2-O3-H11 0°; O1-C2-C4-C5 -25°; C2-C4-C5-N6 -65°; C4-C5-N6-Cl7 -85°; C4-C5-C8-O9 -142° | 6.5 |
| 3 | O1-C2-O3-H11 -1°; O1-C2-C4-C5 -18°; C2-C4-C5-N6 158°; C4-C5-N6-Cl7 66°; C4-C5-C8-O9 -168° | 6.6 |
| 4 | O1-C2-O3-H11 -1°; O1-C2-C4-C5 -3°; C2-C4-C5-N6 59°; C4-C5-N6-Cl7 58°; C4-C5-C8-O9 12°; hydrogen bond N6-H···O1 2.19 Å | 7.2 |
| 5 | O1-C2-O3-H11 0°; O1-C2-C4-C5 -20°; C2-C4-C5-N6 172°; C4-C5-N6-Cl7 -74°; C4-C5-C8-O9 6° | 8.8 |

O=C(O)CN[C@@H](C(=O)O)[C@H]1CO1:

| conformer | shape | energy above the lowest (kJ/mol) |
| --- | --- | --- |
| 1 | O1-C2-O3-H13 0°; O1-C2-C4-N5 -2°; C2-C4-N5-C6 -67°; C4-N5-C6-C7 147°; N5-C6-C7-O8 -4° | 0.0 |
| 2 | O1-C2-O3-H13 0°; O1-C2-C4-N5 -3°; C2-C4-N5-C6 -68°; C4-N5-C6-C7 134°; N5-C6-C7-O8 122°; hydrogen bond O9-H···O1 1.84 Å | 6.0 |
| 3 | O1-C2-O3-H13 1°; O1-C2-C4-N5 18°; C2-C4-N5-C6 -165°; C4-N5-C6-C7 65°; N5-C6-C7-O8 -160° | 10.3 |
| 4 | O1-C2-O3-H13 2°; O1-C2-C4-N5 17°; C2-C4-N5-C6 -165°; C4-N5-C6-C7 72°; N5-C6-C7-O8 -3°; hydrogen bond O9-H···O12 1.91 Å | 11.0 |
| 5 | O1-C2-O3-H13 1°; O1-C2-C4-N5 17°; C2-C4-N5-C6 -164°; C4-N5-C6-C7 151°; N5-C6-C7-O8 -14°; hydrogen bond O9-H···O12 1.90 Å | 12.0 |

O=C(O)CN[C@@H](O)C(=O)O:

| conformer | shape | energy above the lowest (kJ/mol) |
| --- | --- | --- |
| 1 | O1-C2-O3-H11 -1°; O1-C2-C4-N5 -16°; C2-C4-N5-C6 162°; C4-N5-C6-O7 -49°; N5-C6-O7-H16 135°; hydrogen bond O7-H···O9 2.08 Å; hydrogen bond O10-H···N5 2.08 Å | 0.0 |
| 2 | O1-C2-O3-H11 2°; O1-C2-C4-N5 12°; C2-C4-N5-C6 -119°; C4-N5-C6-O7 -53°; N5-C6-O7-H16 144°; hydrogen bond O7-H···O9 2.06 Å; hydrogen bond O10-H···O1 2.06 Å; hydrogen bond O10-H···N5 2.20 Å | 2.6 |
| 3 | O1-C2-O3-H11 -1°; O1-C2-C4-N5 -16°; C2-C4-N5-C6 156°; C4-N5-C6-O7 -55°; N5-C6-O7-H16 114°; hydrogen bond O7-H···O9 2.05 Å | 6.9 |
| 4 | O1-C2-O3-H11 -4°; O1-C2-C4-N5 139°; C2-C4-N5-C6 -74°; C4-N5-C6-O7 67°; N5-C6-O7-H16 136°; hydrogen bond O7-H···O9 2.09 Å; hydrogen bond O10-H···N5 2.09 Å | 10.2 |
| 5 | O1-C2-O3-H11 -1°; O1-C2-C4-N5 -16°; C2-C4-N5-C6 166°; C4-N5-C6-O7 84°; N5-C6-O7-H16 31°; hydrogen bond O10-H···O7 1.98 Å | 11.7 |

O=C(O)N[C@@H](OC(F)(F)F)C(=O)O:

| conformer | shape | energy above the lowest (kJ/mol) |
| --- | --- | --- |
| 1 | O1-C2-O3-H14 0°; O1-C2-N4-C5 -3°; C2-N4-C5-O6 109°; N4-C5-O6-C7 -89°; C5-O6-C7-F8 -176° | 0.0 |
| 2 | O1-C2-O3-H14 0°; O1-C2-N4-C5 3°; C2-N4-C5-O6 85°; N4-C5-O6-C7 71°; C5-O6-C7-F8 -53° | 7.6 |
| 3 | O1-C2-O3-H14 -1°; O1-C2-N4-C5 -13°; C2-N4-C5-O6 -54°; N4-C5-O6-C7 -150°; C5-O6-C7-F8 -179°; hydrogen bond O13-H···O1 1.78 Å | 14.1 |
| 4 | O1-C2-O3-H14 2°; O1-C2-N4-C5 6°; C2-N4-C5-O6 159°; N4-C5-O6-C7 -136°; C5-O6-C7-F8 65°; hydrogen bond O13-H···O1 1.82 Å | 15.7 |
| 5 | O1-C2-O3-H14 0°; O1-C2-N4-C5 168°; C2-N4-C5-O6 -67°; N4-C5-O6-C7 -95°; C5-O6-C7-F8 -64° | 18.2 |